A distorted molecule, computed positions (Å), relaxed positions (Å), forces (eV/Å, ±0.009) and work on the way back, half of force times distance (eV). Atoms in the order of the SMILES, hydrogens last

# NC[C@@H]1CCC=C[C@@H]1Cl

atom x y z x0 y0 z0 Fx Fy Fz work
N1 1.320 -0.305 2.476 1.295 -0.392 2.506 1.706 -3.663 4.943 0.212
C2 0.293 0.422 1.937 0.241 0.406 1.881 -5.175 0.650 -2.847 0.209
C3 0.264 0.329 0.305 0.284 0.284 0.365 -0.919 -0.769 2.738 0.090
C4 -0.957 1.022 -0.335 -0.862 1.032 -0.300 2.860 1.537 0.850 0.158
C5 -0.689 1.135 -1.823 -0.659 1.089 -1.808 -0.084 -1.050 1.668 0.035
C6 -0.335 -0.145 -2.354 -0.268 -0.249 -2.361 2.744 -7.513 -0.683 0.485
C7 0.176 -1.315 -1.606 0.154 -1.266 -1.606 -2.193 6.836 -0.150 0.192
C8 0.386 -1.096 -0.101 0.329 -1.156 -0.128 -4.844 0.077 -3.053 0.177
Cl9 -0.937 -2.159 0.708 -0.954 -2.174 0.675 0.377 0.215 -0.005 -0.005
H10 1.403 -0.031 3.571 1.424 -0.102 3.466 -0.092 -0.874 -3.340 0.205
H11 1.057 -1.387 2.543 1.009 -1.362 2.542 0.652 2.999 -0.337 0.022
H12 -0.839 0.097 2.251 -0.764 0.145 2.230 2.450 0.810 -0.429 0.116
H13 0.412 1.474 2.153 0.411 1.453 2.135 -0.038 0.314 0.202 -0.005
H14 1.209 0.716 0.041 1.233 0.717 0.027 1.027 1.072 -0.734 0.018
H15 -0.873 2.068 0.073 -0.941 2.040 0.112 -1.044 -0.967 -0.081 0.047
H16 -1.818 0.441 -0.067 -1.799 0.516 -0.073 -0.699 0.195 0.023 0.001
H17 0.147 1.738 -2.019 0.120 1.817 -2.054 0.926 1.533 -0.143 0.051
H18 -1.529 1.457 -2.327 -1.565 1.435 -2.307 -1.697 1.167 -1.130 0.006
H19 -0.308 -0.385 -3.472 -0.336 -0.388 -3.433 -0.414 0.812 1.524 0.034
H20 0.335 -2.224 -2.080 0.393 -2.220 -2.056 0.419 -1.438 -0.672 0.001
H21 1.216 -1.545 0.171 1.257 -1.627 0.185 4.035 -1.946 1.657 0.174

Sum of the work: 2.225 eV. Energy above the relaxed shape: 2.320 eV